Calculated positions (Å) and forces (eV/Å, ±0.009), one bond to hydrogen stretched or pressed. Atoms in the order of the SMILES, hydrogens last

molecule               bond     relaxed length (Å)  length (Å)  force on H, away from its neighbour (eV/Å)  energy above the relaxed shape (eV)
C#CCCOC(=O)CCc1ccccc1  C14–H28  1.082               1.406       -4.750                                      1.044

## C#CCCOC(=O)CCc1ccccc1

atom x y z Fx Fy Fz
C1 3.055 -0.081 0.765 0.012 0.019 0.006
C2 2.480 -0.932 0.135 -0.021 -0.025 -0.016
C3 1.770 -1.946 -0.640 0.012 0.012 -0.013
C4 1.525 -1.515 -2.079 0.019 -0.027 -0.016
O5 0.749 -0.313 -2.133 -0.043 0.009 0.003
C6 -0.573 -0.470 -1.954 0.012 -0.031 0.009
O7 -1.107 -1.544 -1.814 0.011 0.032 -0.008
C8 -1.297 0.849 -1.937 0.015 -0.003 -0.016
C9 -2.222 0.936 -0.720 -0.022 -0.008 0.001
C10 -1.455 0.855 0.573 0.056 0.100 0.060
C11 -0.804 1.980 1.081 -0.005 0.002 -0.007
C12 -0.061 1.903 2.253 -0.040 0.011 -0.067
C13 0.045 0.695 2.934 0.090 -0.305 0.252
C14 -0.597 -0.432 2.435 0.289 -3.526 1.961
C15 -1.342 -0.351 1.263 -0.044 -0.415 0.094
H16 3.555 0.670 1.324 0.001 0.002 0.005
H17 0.815 -2.172 -0.167 -0.003 0.000 0.008
H18 2.354 -2.868 -0.659 -0.004 -0.008 0.007
H19 1.009 -2.305 -2.621 0.012 0.019 0.009
H20 2.459 -1.265 -2.575 -0.014 -0.006 0.012
H21 -0.570 1.658 -1.935 0.001 0.005 0.003
H22 -1.883 0.913 -2.855 -0.002 0.001 0.004
H23 -2.771 1.877 -0.769 0.008 -0.013 0.012
H24 -2.947 0.125 -0.771 -0.001 -0.009 -0.003
H25 -0.884 2.924 0.557 0.000 0.001 0.001
H26 0.434 2.786 2.636 -0.010 -0.040 0.006
H27 0.623 0.631 3.845 -0.003 0.024 -0.013
H28 -0.496 -1.659 3.115 -0.339 4.143 -2.298
H29 -1.838 -1.231 0.872 0.010 0.038 0.006